# Calculated proton affinities (isolated molecules, 298.15 K, machine-learned potential, ±0.6 kcal/mol)

## CC(=O)Oc1cc(S)oc1Cl

ion formed	atom	proton affinity (kcal/mol)
CC(=[OH+])Oc1cc(S)oc1Cl	O	193.3
CC(=O)Oc1cc([SH2+])oc1Cl	S	181.9

## CC(=O)Oc1cc([N+](=O)[O-])c(S)o1

ion formed	atom	proton affinity (kcal/mol)
CC(=[OH+])Oc1cc([N+](=O)[O-])c(S)o1	O	184.4

## CC(=O)Oc1cc([N+](=O)[O-])oc1CN

ion formed	atom	proton affinity (kcal/mol)
CC(=O)Oc1cc([N+](=O)[O-])oc1C[NH3+]	N	219.9

## CC(=O)Oc1coc(Cc2ccccc2)c1

ion formed	atom	proton affinity (kcal/mol)
CC(=[OH+])Oc1coc(Cc2ccccc2)c1	O	198.9